Conformers (calculated, gas phase, atoms numbered as in the SMILES, hydrogens last, ±0.4 kJ/mol)

C=Cc1noc(O[C@]2(NN)C[C@H](B(O)O)[C@H](SCC(F)F)N2)n1:

conformer: shape | energy above the lowest (kJ/mol)
1: C1-C2-C3-N4 179°; O5-C6-O7-C8 -149°; C6-O7-C8-N9 -70°; O7-C8-N9-N10 95°; C8-N9-N10-H28 152°; hydrogen bond N10-H···N23 2.16 Å | 0.0
2: C1-C2-C3-N4 5°; O5-C6-O7-C8 -178°; C6-O7-C8-N9 -64°; O7-C8-N9-N10 -55°; C8-N9-N10-H28 31°; hydrogen bond O14-H···N22 2.19 Å | 2.3
3: C1-C2-C3-N4 179°; O5-C6-O7-C8 176°; C6-O7-C8-N9 61°; O7-C8-N9-N10 58°; C8-N9-N10-H28 -31°; hydrogen bond N9-H···N23 2.25 Å | 9.8
4: C1-C2-C3-N4 -180°; O5-C6-O7-C8 -128°; C6-O7-C8-N9 78°; O7-C8-N9-N10 -54°; C8-N9-N10-H28 -147° | 23.9
5: C1-C2-C3-N4 3°; O5-C6-O7-C8 -15°; C6-O7-C8-N9 -57°; O7-C8-N9-N10 -51°; C8-N9-N10-H28 -156° | 32.7

C=Cc1noc(O[C@]2(NN)C[C@H](B(O)O)[C@@H](SCC(F)F)N2)n1:

1: C1-C2-C3-N4 178°; O5-C6-O7-C8 -167°; C6-O7-C8-N9 -66°; O7-C8-N9-N10 -59°; C8-N9-N10-H28 87°; hydrogen bond N9-H···N23 2.23 Å | 0.0
2: C1-C2-C3-N4 -180°; O5-C6-O7-C8 -176°; C6-O7-C8-N9 -66°; O7-C8-N9-N10 -48°; C8-N9-N10-H28 -89° | 3.5
3: C1-C2-C3-N4 180°; O5-C6-O7-C8 33°; C6-O7-C8-N9 -78°; O7-C8-N9-N10 -57°; C8-N9-N10-H28 -155° | 5.2
4: C1-C2-C3-N4 -179°; O5-C6-O7-C8 166°; C6-O7-C8-N9 -64°; O7-C8-N9-N10 -74°; C8-N9-N10-H28 139°; hydrogen bond N22-H···N23 2.29 Å | 25.1
5: C1-C2-C3-N4 -6°; O5-C6-O7-C8 -143°; C6-O7-C8-N9 -61°; O7-C8-N9-N10 -57°; C8-N9-N10-H28 -157°; hydrogen bond N9-H···N23 2.19 Å | 26.7

C=Cc1noc(O[C@]2(NN)C[C@@H](B(O)O)[C@H](SCC(F)F)N2)n1:

1: C1-C2-C3-N4 -179°; O5-C6-O7-C8 -7°; C6-O7-C8-N9 -60°; O7-C8-N9-N10 -54°; C8-N9-N10-H28 -155°; hydrogen bond O15-H···N22 2.18 Å | 0.0
2: C1-C2-C3-N4 1°; O5-C6-O7-C8 175°; C6-O7-C8-N9 58°; O7-C8-N9-N10 60°; C8-N9-N10-H28 -90°; hydrogen bond N9-H···N23 2.21 Å | 2.9
3: C1-C2-C3-N4 -178°; O5-C6-O7-C8 168°; C6-O7-C8-N9 -179°; O7-C8-N9-N10 71°; C8-N9-N10-H28 -80° | 8.3
4: C1-C2-C3-N4 -179°; O5-C6-O7-C8 -9°; C6-O7-C8-N9 -71°; O7-C8-N9-N10 -63°; C8-N9-N10-H28 -34° | 9.1
5: C1-C2-C3-N4 7°; O5-C6-O7-C8 163°; C6-O7-C8-N9 -173°; O7-C8-N9-N10 -174°; C8-N9-N10-H28 95° | 22.7

CO[C@H](O)CNC(C)=O:

1: C1-O2-C3-O4 -60°; O2-C3-O4-H14 -90°; O2-C3-C5-N6 46°; C3-C5-N6-C7 71°; C5-N6-C7-C8 -178°; hydrogen bond O4-H···O9 1.83 Å | 0.0
2: C1-O2-C3-O4 -62°; O2-C3-O4-H14 -90°; O2-C3-C5-N6 46°; C3-C5-N6-C7 73°; C5-N6-C7-C8 179°; hydrogen bond O4-H···O9 1.85 Å | 0.0
3: C1-O2-C3-O4 -63°; O2-C3-O4-H14 -91°; O2-C3-C5-N6 174°; C3-C5-N6-C7 -82°; C5-N6-C7-C8 -179°; hydrogen bond O4-H···O9 1.97 Å | 3.5
4: C1-O2-C3-O4 -64°; O2-C3-O4-H14 -76°; O2-C3-C5-N6 61°; C3-C5-N6-C7 140°; C5-N6-C7-C8 171° | 8.0
5: C1-O2-C3-O4 -68°; O2-C3-O4-H14 -63°; O2-C3-C5-N6 -58°; C3-C5-N6-C7 -109°; C5-N6-C7-C8 173° | 10.8

BrC1CCC1:

conformer: shape; energy above the lowest (kJ/mol)
1: differs in other angles; 0.0
2: differs in other angles; 5.6

N#C[C@H]1CCC[C@H](C(N)=O)C1:

conformer: shape | energy above the lowest (kJ/mol)
1: C6-C7-C8-N9 112°; C7-C8-N9-H20 179°; C2 on C3 axial; C8 on C7 equatorial | 0.0
2: C6-C7-C8-N9 65°; C7-C8-N9-H20 174°; C2 on C3 equatorial; C8 on C7 axial | 4.8
3: C6-C7-C8-N9 171°; C7-C8-N9-H20 -12°; C2 on C3 equatorial; C8 on C7 axial | 8.0
4: C6-C7-C8-N9 -63°; C7-C8-N9-H20 173°; C2 on C3 axial; C8 on C7 equatorial | 13.4